Bond strengths, calculated (isolated molecules, 298.15 K, some bonds left out, ±0.02 eV):

**FC(F)C1NC1Cl**

bond: radicals formed, bond dissociation enthalpy (eV)
C-Cl: FC(F)C1[CH]N1 + [Cl], 3.820
N-H: FC(F)C1[N]C1Cl + [H], 4.273
C-C: F[CH]F + ClC1[CH]N1, 4.346
C-H: F[C](F)C1NC1Cl + [H], 4.387
C-H: FC(F)C1N[C]1Cl + [H], 4.456
C-H: FC(F)[C]1NC1Cl + [H], 4.586
C-F: [F] + F[CH]C1NC1Cl, 5.102

**NCC(O)C(O)CCF**

C-C: [CH2]N + O[CH]C(O)CCF, 3.556
C-C: NC[CH]O + O[CH]CCF, 3.600
C-C: NCC(O)[CH]O + [CH2]CF, 3.795
C-N: [NH2] + [CH2]C(O)C(O)CCF, 3.843
C-C: [CH2]C(O)C(O)CN + [CH2]F, 4.013
C-H: NCC(O)[C](O)CCF + [H], 4.020
C-H: N[CH]C(O)C(O)CCF + [H], 4.062
C-H: NC[C](O)C(O)CCF + [H], 4.086
C-O: NCC(O)[CH]CCF + [OH], 4.235
C-H: NCC(O)C(O)C[CH]F + [H], 4.287
C-O: NC[CH]C(O)CCF + [OH], 4.297
C-H: NCC(O)C(O)[CH]CF + [H], 4.325
N-H: [NH]CC(O)C(O)CCF + [H], 4.344
O-H: NCC(O)C([O])CCF + [H], 4.645
O-H: NCC([O])C(O)CCF + [H], 4.692
C-F: [CH2]CC(O)C(O)CN + [F], 4.903

**C=CC(N)C(=O)OCO**

C-N: C=C[CH]C(=O)OCO + [NH2], 2.921
C-C: C=C[CH]N + O=[C]OCO, 3.112
C-H: C=C[C](N)C(=O)OCO + [H], 3.163
C-C: [CH]=C + N[CH]C(=O)OCO, 3.466
C-O: C=CC(N)[C]=O + [O]CO, 4.264
C-H: C=CC(N)C(=O)O[CH]O + [H], 4.287
C-O: [CH2]OC(=O)C(N)C=C + [OH], 4.394
N-H: C=CC([NH])C(=O)OCO + [H], 4.424
O-H: C=CC(N)C(=O)OC[O] + [H], 4.657
C-H: C=[C]C(N)C(=O)OCO + [H], 4.787
C-H: [CH]=CC(N)C(=O)OCO + [H], 4.850

**COCCCCCCN**

C-C: [CH2]CCCCOC + [CH2]N, 3.548
C-O: [CH3] + NCCCCCC[O], 3.626
C-N: [CH2]CCCCCOC + [NH2], 3.701
C-O: C[O] + [CH2]CCCCCN, 3.744
C-C: [CH2]OC + [CH2]CCCCN, 3.755
C-C: [CH2]CCOC + [CH2]CCN, 3.857
C-C: [CH2]CCCOC + [CH2]CN, 3.861
C-C: [CH2]COC + [CH2]CCCN, 3.899
C-H: COCCCCC[CH]N + [H], 4.003
C-H: CO[CH]CCCCCN + [H], 4.126
C-H: [CH2]OCCCCCCN + [H], 4.167
C-H: COCCC[CH]CCN + [H], 4.230
C-H: COCC[CH]CCCN + [H], 4.263
C-H: COCCCC[CH]CN + [H], 4.304
N-H: COCCCCCC[NH] + [H], 4.310
C-H: COC[CH]CCCCN + [H], 4.321

**CC(CCN)CCN**

C-C: [CH2]C(C)CCN + [CH2]N, 3.553
C-N: [CH2]CC(C)CCN + [NH2], 3.711
C-C: C[CH]CCN + [CH2]CN, 3.776
C-C: [CH3] + NCC[CH]CCN, 3.799
C-H: CC(C[CH]N)CCN + [H], 3.993
C-H: C[C](CCN)CCN + [H], 4.124
C-H: CC([CH]CN)CCN + [H], 4.231
N-H: CC(CC[NH])CCN + [H], 4.291
C-H: [CH2]C(CCN)CCN + [H], 4.403

**Oc1nncs1**

O-H: [O]c1nncs1 + [H], 3.712
C-H: Oc1nn[c]s1 + [H], 4.913
C-O: [OH] + [c]1nncs1, 4.962

**FC1CCC=C1CCl**

C-Cl: [CH2]C1=CCCC1F + [Cl], 3.071
C-H: FC1C[CH]C=C1CCl + [H], 3.683
C-H: FC1CCC=C1[CH]Cl + [H], 3.719
C-H: F[C]1CCC=C1CCl + [H], 3.865
C-H: FC1[CH]CC=C1CCl + [H], 4.263
C-F: [F] + ClCC1=CCC[CH]1, 4.400
C-C: FC1[C]=CCC1 + [CH2]Cl, 4.562
C-H: FC1CC[C]=C1CCl + [H], 4.948